# Enthalpies of isomers, computed (isolated molecules, 298.15 K)

## C7H14NOP (±0.8 kJ/mol)

| isomer | ΔH relative to the lowest isomer listed (kJ/mol) |
| --- | --- |
| C=C(C)/C(CP(C)C)=N/O | 0 |
| C=C(C)/C(CP(C)C)=N\O | 16 |

## C12H14O4S (±1.1 kJ/mol)

| isomer | ΔH relative to the lowest isomer listed (kJ/mol) |
| --- | --- |
| C=CO[C@H](/C=C/S(C)(=O)=O)Oc1ccccc1 | 0 |
| C=CO[C@H](/C=C\S(C)(=O)=O)Oc1ccccc1 | 6 |

## C10H12ClN3O4S (±1.2 kJ/mol)

| isomer | ΔH relative to the lowest isomer listed (kJ/mol) |
| --- | --- |
| CC(=O)[C@H](C(=O)O)[C@@H](c1n[nH]c(Cl)c1C=O)[C@H](N)S | 0 |
| CC(=O)[C@H](C(=O)O)[C@H](c1n[nH]c(Cl)c1C=O)[C@@H](N)S | 5 |
| CC(=O)[C@H](C(=O)O)[C@H](c1n[nH]c(Cl)c1C=O)[C@H](N)S | 6 |
| CC(=O)[C@H](C(=O)O)[C@@H](c1n[nH]c(Cl)c1C=O)[C@@H](N)S | 8 |

## C10H19NS (±0.9 kJ/mol)

| isomer | ΔH relative to the lowest isomer listed (kJ/mol) |
| --- | --- |
| CS[C@H]1CC[C@@H]2NCCC[C@H]2C1 | 0 |
| CS[C@H]1CC[C@H]2NCCC[C@@H]2C1 | 2 |
| CS[C@H]1CC[C@H]2NCCC[C@H]2C1 | 4 |
| CS[C@H]1CC[C@@H]2NCCC[C@@H]2C1 | 28 |

## C6H12N2S2 (±0.8 kJ/mol)

| isomer | ΔH relative to the lowest isomer listed (kJ/mol) |
| --- | --- |
| C1C[C@H]2CNS[C@@H]2NCS1 | 0 |
| C1C[C@H]2CNS[C@H]2NCS1 | 10 |

## C9H14OS (±2 kJ/mol)

| isomer | ΔH relative to the lowest isomer listed (kJ/mol) |
| --- | --- |
| C=C[C@H]1C[C@@H](C(C)=O)[C@H](C)S1 | 0 |
| C1C[C@H]2S[C@H]3CC[C@H]3[C@H]2CO1 | 57 |
| O[C@]12CC[C@H]1[C@@H]1CC[C@@H]1CS2 | 78 |
| C#C[C@H]1CS[C@@](CC)(CO)C1 | 119 |
| C#CO[C@H]1CCCSC1(C)C | 167 |
| C#C[C@H]1C[C@]1(CCOC)SC | 267 |

## C5H8BrN (±1.4 kJ/mol)

| isomer | ΔH relative to the lowest isomer listed (kJ/mol) |
| --- | --- |
| N=C(Br)CC1CC1 | 0 |
| N=C(CBr)C1CC1 | 11 |
| NC/C=C/C=C\Br | 12 |
| C=CCN/C=C\Br | 30 |
| CC/C=C/C=N/Br | 45 |
| CN(C)C=C=CBr | 108 |

## C11H11NO3 (±1 kJ/mol)

| isomer | ΔH relative to the lowest isomer listed (kJ/mol) |
| --- | --- |
| COc1ccc([C@H]2C(=O)N[C@H]2C=O)cc1 | 0 |
| COc1ccc([C@H]2C(=O)N[C@@H]2C=O)cc1 | 1 |